## Calculated conformers (gas phase, atoms numbered as in the SMILES, hydrogens last, machine-learned potential, ±0.1 kcal/mol)

### CC(=O)[C@@H]1CC[C@H](S(C)(=O)=O)C1

{"conformer": "1", "shape": "C1-C2-C4-C5 -39°; C6-C7-S8-C9 -164°", "energy_above_the_lowest_kcal_per_mol": 0.00}
{"conformer": "2", "shape": "C1-C2-C4-C5 -85°; C6-C7-S8-C9 -57°", "energy_above_the_lowest_kcal_per_mol": 0.54}
{"conformer": "3", "shape": "C1-C2-C4-C5 -58°; C6-C7-S8-C9 -177°", "energy_above_the_lowest_kcal_per_mol": 0.89}
{"conformer": "4", "shape": "C1-C2-C4-C5 -100°; C6-C7-S8-C9 -59°", "energy_above_the_lowest_kcal_per_mol": 1.58}

### CC(=O)[C@@H]1CC[C@@H]([S@@](C)=O)C1

{"conformer": "1", "shape": "C1-C2-C4-C5 -157°; C6-C7-S8-C9 -64°", "energy_above_the_lowest_kcal_per_mol": 0.00}
{"conformer": "2", "shape": "C1-C2-C4-C5 -83°; C6-C7-S8-C9 -171°", "energy_above_the_lowest_kcal_per_mol": 0.14}
{"conformer": "3", "shape": "C1-C2-C4-C5 -79°; C6-C7-S8-C9 -63°", "energy_above_the_lowest_kcal_per_mol": 0.47}
{"conformer": "4", "shape": "C1-C2-C4-C5 -76°; C6-C7-S8-C9 -62°", "energy_above_the_lowest_kcal_per_mol": 0.76}
{"conformer": "5", "shape": "C1-C2-C4-C5 -73°; C6-C7-S8-C9 -175°", "energy_above_the_lowest_kcal_per_mol": 0.95}

### CC(=O)[C@@H]1CC[C@@H]([S@](C)=O)C1

{"conformer": "1", "shape": "C1-C2-C4-C5 -84°; C6-C7-S8-C9 -179°", "energy_above_the_lowest_kcal_per_mol": 0.00}
{"conformer": "2", "shape": "C1-C2-C4-C5 -78°; C6-C7-S8-C9 177°", "energy_above_the_lowest_kcal_per_mol": 1.20}
{"conformer": "3", "shape": "C1-C2-C4-C5 -167°; C6-C7-S8-C9 -173°", "energy_above_the_lowest_kcal_per_mol": 1.48}
{"conformer": "4", "shape": "C1-C2-C4-C5 -163°; C6-C7-S8-C9 -71°", "energy_above_the_lowest_kcal_per_mol": 1.63}
{"conformer": "5", "shape": "C1-C2-C4-C5 -158°; C6-C7-S8-C9 180°", "energy_above_the_lowest_kcal_per_mol": 1.67}